# Calculated conformers (isolated molecules, atoms numbered as in the SMILES, hydrogens last, machine-learned potential, ±0.4 kJ/mol)

## CN(CP(C)C)[C@@]1(S)CCN1/C(C#N)=N/c1cnon1

| conformer | shape | ΔE (kJ/mol) |
| --- | --- | --- |
| 1 | C1-N2-C3-P4 76°; N2-C3-P4-C5 77°; C1-N2-C7-S8 -56°; N2-C7-S8-H32 -47°; C10-N11-C12-C13 -164° | 0.0 |
| 2 | C1-N2-C3-P4 -102°; N2-C3-P4-C5 44°; C1-N2-C7-S8 -64°; N2-C7-S8-H32 -70°; C10-N11-C12-C13 23° | 1.4 |
| 3 | C1-N2-C3-P4 -76°; N2-C3-P4-C5 -78°; C1-N2-C7-S8 38°; N2-C7-S8-H32 -67°; C10-N11-C12-C13 -165° | 8.0 |
| 4 | C1-N2-C3-P4 76°; N2-C3-P4-C5 76°; C1-N2-C7-S8 68°; N2-C7-S8-H32 171°; C10-N11-C12-C13 -167° | 8.2 |

## CN(CP(C)C)[C@@]1(S)CCN1/C(C#N)=N\c1cnon1

| conformer | shape | ΔE (kJ/mol) |
| --- | --- | --- |
| 1 | C1-N2-C3-P4 -78°; N2-C3-P4-C5 -74°; C1-N2-C7-S8 175°; N2-C7-S8-H32 -44°; C10-N11-C12-C13 175° | 0.0 |
| 2 | C1-N2-C3-P4 75°; N2-C3-P4-C5 79°; C1-N2-C7-S8 -54°; N2-C7-S8-H32 -46°; C10-N11-C12-C13 -177° | 1.0 |
| 3 | C1-N2-C3-P4 77°; N2-C3-P4-C5 77°; C1-N2-C7-S8 -56°; N2-C7-S8-H32 169°; C10-N11-C12-C13 -163° | 4.0 |
| 4 | C1-N2-C3-P4 -78°; N2-C3-P4-C5 -73°; C1-N2-C7-S8 170°; N2-C7-S8-H32 174°; C10-N11-C12-C13 168° | 6.2 |
| 5 | C1-N2-C3-P4 -77°; N2-C3-P4-C5 -82°; C1-N2-C7-S8 164°; N2-C7-S8-H32 165°; C10-N11-C12-C13 11° | 8.6 |

## C=CO[C@@H](/C=C\S)C(C)=O

| conformer | shape | ΔE (kJ/mol) |
| --- | --- | --- |
| 1 | C1-C2-O3-C4 2°; C2-O3-C4-C5 170°; O3-C4-C5-C6 -159°; C5-C6-S7-H17 -20°; O3-C4-C8-C9 -34° | 0.0 |
| 2 | C1-C2-O3-C4 2°; C2-O3-C4-C5 169°; O3-C4-C5-C6 -153°; C5-C6-S7-H17 156°; O3-C4-C8-C9 -33° | 6.1 |
| 3 | C1-C2-O3-C4 2°; C2-O3-C4-C5 170°; O3-C4-C5-C6 22°; C5-C6-S7-H17 172°; O3-C4-C8-C9 -34° | 9.1 |
| 4 | C1-C2-O3-C4 161°; C2-O3-C4-C5 168°; O3-C4-C5-C6 -159°; C5-C6-S7-H17 -20°; O3-C4-C8-C9 -34° | 9.2 |
| 5 | C1-C2-O3-C4 -172°; C2-O3-C4-C5 70°; O3-C4-C5-C6 -156°; C5-C6-S7-H17 -25°; O3-C4-C8-C9 -31° | 10.1 |

## CP(C)[C@@H](N)C1CN(C(=O)Cc2cocn2)C1

| conformer | shape | ΔE (kJ/mol) |
| --- | --- | --- |
| 1 | C1-P2-C4-N5 54°; P2-C4-N5-H25 -64°; P2-C4-C6-C7 165°; C7-N8-C9-O10 -156°; N8-C9-C11-C12 -104° | 0.0 |
| 2 | C1-P2-C4-N5 51°; P2-C4-N5-H25 176°; P2-C4-C6-C7 65°; C7-N8-C9-O10 157°; N8-C9-C11-C12 -163° | 0.5 |
| 3 | C1-P2-C4-N5 57°; P2-C4-N5-H25 73°; P2-C4-C6-C7 167°; C7-N8-C9-O10 158°; N8-C9-C11-C12 102° | 1.5 |
| 4 | C1-P2-C4-N5 51°; P2-C4-N5-H25 177°; P2-C4-C6-C7 165°; C7-N8-C9-O10 20°; N8-C9-C11-C12 92° | 2.4 |
| 5 | C1-P2-C4-N5 49°; P2-C4-N5-H25 176°; P2-C4-C6-C7 64°; C7-N8-C9-O10 -18°; N8-C9-C11-C12 164° | 2.6 |

## NCOC(=O)/C=C/OC(F)(F)F

| conformer | shape | ΔE (kJ/mol) |
| --- | --- | --- |
| 1 | H13-N1-C2-O3 61°; N1-C2-O3-C4 -180°; C2-O3-C4-O5 0°; O3-C4-C6-C7 -180°; C6-C7-O8-C9 -180° | 0.0 |
| 2 | H13-N1-C2-O3 62°; N1-C2-O3-C4 -180°; C2-O3-C4-O5 0°; O3-C4-C6-C7 0°; C6-C7-O8-C9 -180° | 2.3 |
| 3 | H13-N1-C2-O3 -61°; N1-C2-O3-C4 180°; C2-O3-C4-O5 0°; O3-C4-C6-C7 180°; C6-C7-O8-C9 0° | 4.0 |
| 4 | H13-N1-C2-O3 -61°; N1-C2-O3-C4 -179°; C2-O3-C4-O5 0°; O3-C4-C6-C7 0°; C6-C7-O8-C9 0° | 7.2 |
| 5 | H13-N1-C2-O3 -115°; N1-C2-O3-C4 179°; C2-O3-C4-O5 0°; O3-C4-C6-C7 179°; C6-C7-O8-C9 179° | 13.9 |

## CO[C@@H](Cl)Cc1cccs1

| conformer | shape | ΔE (kJ/mol) |
| --- | --- | --- |
| 1 | C1-O2-C3-Cl4 72°; O2-C3-C5-C6 69°; C3-C5-C6-C7 -85° | 0.0 |
| 2 | C1-O2-C3-Cl4 68°; O2-C3-C5-C6 174°; C3-C5-C6-C7 100° | 1.1 |
| 3 | C1-O2-C3-Cl4 69°; O2-C3-C5-C6 173°; C3-C5-C6-C7 -79° | 2.9 |
| 4 | C1-O2-C3-Cl4 66°; O2-C3-C5-C6 -64°; C3-C5-C6-C7 -115° | 3.8 |
| 5 | C1-O2-C3-Cl4 68°; O2-C3-C5-C6 -62°; C3-C5-C6-C7 69° | 5.2 |